Conformers of CP(C)[C@]1(Oc2cnns2)CNCSC1 (computed, isolated molecules, atoms numbered as in the SMILES, hydrogens last, machine-learned potential, ±0.004 eV)

conformer,shape,energy above the lowest (eV)
1,C1-P2-C4-O5 72°; P2-C4-O5-C6 75°; C4-O5-C6-C7 132°; P2 on C4 equatorial; O5 on C4 axial,0.000
2,C1-P2-C4-O5 52°; P2-C4-O5-C6 74°; C4-O5-C6-C7 -31°; P2 on C4 equatorial; O5 on C4 axial,0.043
3,C1-P2-C4-O5 -164°; P2-C4-O5-C6 -80°; C4-O5-C6-C7 40°; P2 on C4 equatorial; O5 on C4 axial,0.086
4,C1-P2-C4-O5 -49°; P2-C4-O5-C6 -126°; C4-O5-C6-C7 73°; P2 on C4 equatorial; O5 on C4 axial,0.088
5,C1-P2-C4-O5 -38°; P2-C4-O5-C6 -73°; C4-O5-C6-C7 143°; P2 on C4 equatorial; O5 on C4 axial,0.112